Computed bonds broken and formed (gas phase, 298.15 K, bond dissociation enthalpies in kJ/mol, ±2 kJ/mol)

C1=CC(c2ccccc2)C1 + BrBr → Brc1ccccc1 + BrC1C=CC1: ΔH -18.9 kJ/mol
  broken: C-C in C1=CC(c2ccccc2)C1 394.3, Br-Br in BrBr 192.5
  formed: C-Br in Brc1ccccc1 343.3, C-Br in BrC1C=CC1 262.4